Enthalpies of isomers (computed, isolated molecules, 298.15 K, ±0.2 kcal/mol)

**C7H11NO2**

isomer,relative enthalpy (kcal/mol)
C=C[C@@H]1CCC[C@@H]1ON=O,0.1
C=C[C@@H]1CCC[C@H]1ON=O,0.0

**C8H9N3O3**

isomer,relative enthalpy (kcal/mol)
C=CO/N=C/c1nc(C(=O)OC)c[nH]1,0.9
C=CO/N=C\c1nc(C(=O)OC)c[nH]1,0.0